# Computed conformers (gas phase, atoms numbered as in the SMILES, hydrogens last, machine-learned potential, ±0.004 eV)

## C=C[C@@H]1C[C@@H]2CC[C@@H]2S1

conformer	shape	relative energy (eV)
1	C1-C2-C3-C4 -126°	0.000
2	C1-C2-C3-C4 130°	0.032
3	C1-C2-C3-C4 -118°	0.039
4	C1-C2-C3-C4 114°	0.066
5	C1-C2-C3-C4 -13°	0.090

## C=C[C@@H]1C[C@@H]2CC[C@H]2S1

conformer	shape	relative energy (eV)
1	C1-C2-C3-C4 -120°	0.000
2	C1-C2-C3-C4 120°	0.062

## C=C[C@@H]1C[C@@H]2CCC[C@@H](O)[C@]2([N+](=O)[O-])CN1

conformer	shape	relative energy (eV)
1	C1-C2-C3-C4 -117°; C8-C9-O10-H31 64°; C9-C11-N12-O13 -17°; C2 on C3 equatorial; C6 on C5 equatorial; C9 on C11 axial; N12 on C11 equatorial; C4 on C5 axial; O10 on C9 equatorial; N12 on C11 axial; C15 on C11 equatorial; hydrogen bond O10-H···O13 2.01 Å	0.000
2	C1-C2-C3-C4 133°; C8-C9-O10-H31 68°; C9-C11-N12-O13 158°; C2 on C3 equatorial; C6 on C5 equatorial; C9 on C11 axial; N12 on C11 equatorial; C4 on C5 axial; O10 on C9 equatorial; N12 on C11 axial; C15 on C11 equatorial; hydrogen bond O10-H···O14 2.00 Å	0.015
3	C1-C2-C3-C4 -112°; C8-C9-O10-H31 69°; C9-C11-N12-O13 157°; C2 on C3 equatorial; C6 on C5 equatorial; C9 on C11 axial; N12 on C11 equatorial; C4 on C5 axial; O10 on C9 equatorial; N12 on C11 axial; C15 on C11 equatorial; hydrogen bond O10-H···O14 2.00 Å	0.054
4	C1-C2-C3-C4 140°; C8-C9-O10-H31 -160°; C9-C11-N12-O13 -60°; C2 on C3 axial; C6 on C5 axial; C9 on C11 equatorial; N12 on C11 axial; C4 on C5 equatorial; O10 on C9 axial; N12 on C11 equatorial; C15 on C11 axial	0.158
5	C1-C2-C3-C4 -118°; C8-C9-O10-H31 -48°; C9-C11-N12-O13 69°; C2 on C3 equatorial; C6 on C5 equatorial; C9 on C11 axial; N12 on C11 equatorial; C4 on C5 axial; O10 on C9 equatorial; N12 on C11 axial; C15 on C11 equatorial	0.169

## C=C[C@@H]1C[C@@H]2CCC[C@H](O)[C@@]2([N+](=O)[O-])CN1

conformer	shape	relative energy (eV)
1	C1-C2-C3-C4 108°; C8-C9-O10-H31 -79°; C9-C11-N12-O13 -121°; C2 on C3 equatorial; C6 on C5 equatorial; C9 on C11 equatorial; N12 on C11 axial; C4 on C5 equatorial; O10 on C9 equatorial; N12 on C11 axial; C15 on C11 equatorial; hydrogen bond O10-H···O14 1.96 Å	0.000
2	C1-C2-C3-C4 134°; C8-C9-O10-H31 -68°; C9-C11-N12-O13 -151°; C2 on C3 equatorial; C6 on C5 equatorial; C9 on C11 equatorial; N12 on C11 axial; C4 on C5 equatorial; O10 on C9 equatorial; N12 on C11 axial; C15 on C11 equatorial; hydrogen bond O10-H···O14 1.99 Å	0.026
3	C1-C2-C3-C4 -5°; C8-C9-O10-H31 -80°; C9-C11-N12-O13 58°; C2 on C3 equatorial; C6 on C5 equatorial; C9 on C11 equatorial; N12 on C11 axial; C4 on C5 equatorial; O10 on C9 equatorial; N12 on C11 axial; C15 on C11 equatorial; hydrogen bond O10-H···O13 1.96 Å	0.056
4	C1-C2-C3-C4 -112°; C8-C9-O10-H31 -67°; C9-C11-N12-O13 -155°; C2 on C3 equatorial; C6 on C5 equatorial; C9 on C11 equatorial; N12 on C11 axial; C4 on C5 equatorial; O10 on C9 equatorial; N12 on C11 axial; C15 on C11 equatorial; hydrogen bond O10-H···O14 2.00 Å	0.056
5	C1-C2-C3-C4 -2°; C8-C9-O10-H31 -180°; C9-C11-N12-O13 -79°; C2 on C3 equatorial; C6 on C5 equatorial; C9 on C11 equatorial; N12 on C11 axial; C4 on C5 equatorial; O10 on C9 equatorial; N12 on C11 axial; C15 on C11 equatorial	0.123

## C=C[C@@H]1C[C@@H]2CCC[C@H](O)[C@]2([N+](=O)[O-])CN1

conformer	shape	relative energy (eV)
1	C1-C2-C3-C4 -116°; C8-C9-O10-H31 -174°; C9-C11-N12-O13 -69°; hydrogen bond O10-H···O13 2.03 Å	0.000
2	C1-C2-C3-C4 110°; C8-C9-O10-H31 -167°; C9-C11-N12-O13 154°; hydrogen bond O10-H···N16 2.04 Å	0.019
3	C1-C2-C3-C4 -119°; C8-C9-O10-H31 161°; C9-C11-N12-O13 12°; hydrogen bond O10-H···O13 2.27 Å	0.048
4	C1-C2-C3-C4 127°; C8-C9-O10-H31 171°; C9-C11-N12-O13 161°; hydrogen bond O10-H···O14 2.17 Å	0.089

## C=C[C@@H]1C[C@@H]2CCC[C@H]2[C@H]1NN

conformer	shape	relative energy (eV)
1	C1-C2-C3-C4 -119°; C9-C10-N11-N12 -174°; C10-N11-N12-H29 28°	0.000
2	C1-C2-C3-C4 -3°; C9-C10-N11-N12 -179°; C10-N11-N12-H29 -160°	0.043
3	C1-C2-C3-C4 -122°; C9-C10-N11-N12 180°; C10-N11-N12-H29 -163°	0.049
4	C1-C2-C3-C4 121°; C9-C10-N11-N12 -175°; C10-N11-N12-H29 28°	0.061
5	C1-C2-C3-C4 -4°; C9-C10-N11-N12 -73°; C10-N11-N12-H29 -155°	0.078